Reaction enthalpies from bond strengths (computed, gas phase, 298.15 K, bond dissociation enthalpies in kcal/mol, ±0.4 kcal/mol)

OC=NO + water, O -> hydrogen peroxide, OO + N=CO; broken O-N in OC=NO 67.0, O-H in water, O 118.6; formed O-O in hydrogen peroxide, OO 50.1, N-H in N=CO 99.7; ΔH 185.6 - 149.8 = 35.8 kcal/mol

OCCC=NO + water, O -> ON=CCCOO + hydrogen, [H][H]; broken O-H in OCCC=NO 107.1, O-H in water, O 118.6; formed O-O in ON=CCCOO 46.6, H-H in hydrogen, [H][H] 104.1; ΔH 225.7 - 150.7 = 75.0 kcal/mol

ON=CC1CC1 + hydrogen bromide, Br -> bromocyclopropane, BrC1CC1 + C=NO; broken C-C in ON=CC1CC1 107.0, Br-H in hydrogen bromide, Br 87.2; formed C-Br in bromocyclopropane, BrC1CC1 77.5, C-H in C=NO 105.3; ΔH 194.2 - 182.8 = 11.4 kcal/mol